Geometry and vibrations of CC(=O)CSc1ccc(N(C)c2ccc([N+](=O)[O-])nc2)nc1C, C15H16N4O3S, computed (gas phase, Å, at the energy minimum)

Vibrational wavenumbers, cm⁻¹: 10, 24, 32, 35, 40, 52, 71, 75, 98, 124, 138, 155, 172, 187, 195, 208, 230, 242, 267, 284, 322, 361, 368, 383, 415, 428, 450, 462, 499, 506, 528, 532, 561, 582, 586, 627, 641, 698, 706, 731, 731, 766, 790, 808, 828, 844, 866, 878, 888, 955, 962, 987, 988, 1004, 1025, 1034, 1038, 1060, 1077, 1101, 1136, 1146, 1154, 1169, 1180, 1185, 1227, 1244, 1272, 1281, 1305, 1328, 1337, 1375, 1379, 1395, 1398, 1432, 1447, 1450, 1459, 1470, 1476, 1484, 1490, 1502, 1508, 1513, 1533, 1593, 1603, 1616, 1635, 1641, 1766, 3022, 3040, 3044, 3067, 3113, 3116, 3118, 3143, 3151, 3166, 3182, 3187, 3190, 3214, 3221, 3245
Zero-point energy: 783.6 kJ/mol
Entropy at 298.15 K (vibrations below 60 cm^-1 counted as 60): 662.2 J/(mol K)
Rotational constants (GHz): 0.565, 0.096, 0.092

39
CC(=O)CSc1ccc(N(C)c2ccc([N+](=O)[O-])nc2)nc1C C15H16N4O3S
C 1.26 -2.69 -0.02
H -3.10 -4.94 0.11
C -0.64 0.46 0.44
H 4.01 0.83 0.86
H -1.43 -1.04 2.50
S 1.30 3.98 0.30
C 0.43 -0.44 0.50
C 2.13 4.16 -1.31
C -1.00 -2.39 0.87
H 3.64 2.57 0.84
N 1.70 -0.04 0.48
C -1.47 -3.52 0.21
C 0.09 3.86 -2.85
H 1.21 -3.66 0.47
N -2.94 -2.40 2.29
C 1.99 1.27 0.41
O 1.93 2.33 -2.79
N 0.23 -1.82 0.55
H -0.40 3.10 -3.46
H 2.23 -2.24 0.17
H 1.13 -2.82 -1.10
H -0.91 -3.96 -0.60
H 0.25 4.76 -3.45
C -0.34 1.81 0.37
H -1.14 2.53 0.30
C -3.37 -3.46 1.62
H 3.77 1.66 -0.67
C -1.78 -1.89 1.93
C 3.44 1.61 0.37
C 1.42 3.35 -2.37
O -5.28 -3.43 2.93
H -0.53 4.14 -2.01
H -1.66 0.12 0.41
H 2.08 5.23 -1.52
H 3.17 3.84 -1.25
N -4.67 -4.01 2.05
O -5.05 -5.02 1.47
C 0.98 2.24 0.36
C -2.69 -4.08 0.59